Calculated electron affinities of radicals (isolated molecules, 298.15 K, machine-learned potential, ±2 kJ/mol)

radical: anion; electron affinity (kJ/mol)
[NH]C(c1ccccc1)C1CC1: [NH-]C(c1ccccc1)C1CC1; 118.3
[NH]C(CF)c1ccccc1: [NH-]C(CF)c1ccccc1; 137.5
[NH]C(O)c1ccccc1: [NH-]C(O)c1ccccc1; 163.2
NC([O])c1ccccc1: NC([O-])c1ccccc1; 235.2